Vibrations, calculated (isolated molecules, harmonic)

OCCC(=S)OCF, C4H7FO2S:

Vibrational wavenumbers, cm⁻¹: 23, 76, 105, 139, 220, 315, 330, 346, 446, 460, 629, 661, 717, 874, 943, 1019, 1078, 1085, 1112, 1155, 1196, 1209, 1239, 1305, 1328, 1359, 1385, 1435, 1466, 1476, 1517, 1522, 3020, 3072, 3100, 3113, 3146, 3178, 3782
Zero-point energy: 3.136 eV
Entropy at 298.15 K (vibrations below 60 cm^-1 counted as 60): 392.2 J/(mol K)
Rotational constants (GHz): 2.424, 1.102, 0.981

OCCCC(=S)OCBr, C5H9BrO2S:

Vibrational wavenumbers, cm⁻¹: 18, 45, 58, 72, 159, 192, 194, 294, 316, 357, 376, 480, 561, 629, 652, 716, 820, 880, 935, 954, 1043, 1062, 1078, 1106, 1144, 1208, 1228, 1260, 1282, 1309, 1318, 1338, 1383, 1390, 1458, 1473, 1480, 1488, 1529, 3015, 3049, 3060, 3065, 3108, 3118, 3154, 3213, 3868
Zero-point energy: 3.840 eV
Entropy at 298.15 K (vibrations below 60 cm^-1 counted as 60): 444.0 J/(mol K)
Rotational constants (GHz): 1.372, 0.525, 0.473